# Conformers (computed, isolated molecules, atoms numbered as in the SMILES, hydrogens last, ±0.4 kJ/mol)

## CO/N=C/C=C\[S@](C)=O

| conformer | shape | relative energy (kJ/mol) |
| --- | --- | --- |
| 1 | C1-O2-N3-C4 -179°; N3-C4-C5-C6 -179°; C5-C6-S7-C8 122° | 0.00 |
| 2 | C1-O2-N3-C4 180°; N3-C4-C5-C6 177°; C5-C6-S7-C8 -116° | 2.35 |
| 3 | C1-O2-N3-C4 -178°; N3-C4-C5-C6 24°; C5-C6-S7-C8 -97° | 6.70 |

## CO/N=C\C=C\[S@](C)=O

| conformer | shape | relative energy (kJ/mol) |
| --- | --- | --- |
| 1 | C1-O2-N3-C4 179°; N3-C4-C5-C6 179°; C5-C6-S7-C8 118° | 0.00 |
| 2 | C1-O2-N3-C4 -180°; N3-C4-C5-C6 0°; C5-C6-S7-C8 119° | 3.15 |
| 3 | C1-O2-N3-C4 -179°; N3-C4-C5-C6 -178°; C5-C6-S7-C8 -117° | 6.20 |